## Electron affinities of radicals (computed, gas phase, 298.15 K, ±0.02 eV)

radical: anion; electron affinity (eV)
Cc1ccc([NH])nn1: Cc1ccc([NH-])nn1; 2.188
Cc1ccc([S])nn1: Cc1ccc([S-])nn1; 2.795